Conformers, computed (isolated molecules, atoms numbered as in the SMILES, hydrogens last, machine-learned potential, ±0.004 eV):

CO[C@H]1[C@H]2[C@@H](Br)CNC[C@]2(CCO)CO[C@@H]1NN

conformer	shape	ΔE (eV)
1	C1-O2-C3-C4 151°; C9-C10-C11-C12 -178°; C10-C11-C12-O13 67°; C11-C12-O13-H34 -69°; O15-C16-N17-N18 66°; O2 on C3 axial; C5 on C4 equatorial; C9 on C10 equatorial; C11 on C10 axial; N17 on C16 axial; C3 on C4 equatorial; Br6 on C5 axial; C11 on C10 axial; C14 on C10 equatorial; hydrogen bond O13-H···O15 1.89 Å	0.000
2	C1-O2-C3-C4 151°; C9-C10-C11-C12 -180°; C10-C11-C12-O13 66°; C11-C12-O13-H34 -68°; O15-C16-N17-N18 49°; O2 on C3 axial; C5 on C4 equatorial; C9 on C10 equatorial; C11 on C10 axial; N17 on C16 axial; C3 on C4 equatorial; Br6 on C5 axial; C11 on C10 axial; C14 on C10 equatorial; hydrogen bond O13-H···O15 1.90 Å	0.029
3	C1-O2-C3-C4 145°; C9-C10-C11-C12 -80°; C10-C11-C12-O13 55°; C11-C12-O13-H34 179°; O15-C16-N17-N18 49°	0.159
4	C1-O2-C3-C4 148°; C9-C10-C11-C12 -35°; C10-C11-C12-O13 -51°; C11-C12-O13-H34 -174°; O15-C16-N17-N18 49°	0.213
5	C1-O2-C3-C4 146°; C9-C10-C11-C12 -69°; C10-C11-C12-O13 164°; C11-C12-O13-H34 170°; O15-C16-N17-N18 48°	0.220

CO[C@H]1[C@@H]2[C@H](Br)CNC[C@]2(CCO)CO[C@H]1NN

conformer	shape	ΔE (eV)
1	C1-O2-C3-C4 87°; C9-C10-C11-C12 75°; C10-C11-C12-O13 -65°; C11-C12-O13-H34 -73°; O15-C16-N17-N18 -53°; hydrogen bond N8-H···O13 2.13 Å	0.000
2	C1-O2-C3-C4 86°; C9-C10-C11-C12 36°; C10-C11-C12-O13 68°; C11-C12-O13-H34 163°; O15-C16-N17-N18 -53°	0.063
3	C1-O2-C3-C4 90°; C9-C10-C11-C12 81°; C10-C11-C12-O13 -55°; C11-C12-O13-H34 -174°; O15-C16-N17-N18 -56°	0.107
4	C1-O2-C3-C4 159°; C9-C10-C11-C12 -48°; C10-C11-C12-O13 81°; C11-C12-O13-H34 85°; O15-C16-N17-N18 59°	0.179
5	C1-O2-C3-C4 153°; C9-C10-C11-C12 -49°; C10-C11-C12-O13 82°; C11-C12-O13-H34 179°; O15-C16-N17-N18 -76°; hydrogen bond N17-H···O2 2.26 Å	0.230

CO[C@H]1[C@H](NO)[C@@H](C(N)=O)C[C@]1(/C=C(/F)n1cnnn1)B(O)O

conformer	shape	ΔE (eV)
1	C1-O2-C3-C4 79°; C3-C4-N5-O6 74°; C4-N5-O6-H30 -128°; C4-C7-C8-N9 135°; C7-C8-N9-H32 180°	0.000
2	C1-O2-C3-C4 134°; C3-C4-N5-O6 -52°; C4-N5-O6-H30 -131°; C4-C7-C8-N9 -62°; C7-C8-N9-H32 170°	0.158
3	C1-O2-C3-C4 77°; C3-C4-N5-O6 -51°; C4-N5-O6-H30 -130°; C4-C7-C8-N9 -52°; C7-C8-N9-H32 176°	0.248
4	C1-O2-C3-C4 102°; C3-C4-N5-O6 -177°; C4-N5-O6-H30 -126°; C4-C7-C8-N9 -69°; C7-C8-N9-H32 11°; hydrogen bond N9-H···O6 2.07 Å	0.263
5	C1-O2-C3-C4 165°; C3-C4-N5-O6 -53°; C4-N5-O6-H30 -134°; C4-C7-C8-N9 -119°; C7-C8-N9-H32 175°	0.308